## Calculated heats of reaction (isolated molecules, 298.15 K, ±3 kJ/mol)

reaction                                                               heat of reaction (kJ/mol)
NC1CCN(C=O)C1 + OO (hydrogen peroxide) → NC1CCN(C(=O)O)C1 + O (water)  -350